## Conformers, calculated (gas phase, atoms numbered as in the SMILES, hydrogens last, machine-learned potential, ±0.4 kJ/mol)

### N#CCCSSCc1ccc(C(F)(F)F)cc1

| conformer | shape | ΔE (kJ/mol) |
| --- | --- | --- |
| 1 | C2-C3-C4-S5 -177°; C3-C4-S5-S6 59°; C4-S5-S6-C7 88°; S5-S6-C7-C8 -59°; S6-C7-C8-C9 105° | 0.00 |
| 2 | C2-C3-C4-S5 -61°; C3-C4-S5-S6 -84°; C4-S5-S6-C7 106°; S5-S6-C7-C8 -70°; S6-C7-C8-C9 -72° | 0.76 |
| 3 | C2-C3-C4-S5 66°; C3-C4-S5-S6 -174°; C4-S5-S6-C7 91°; S5-S6-C7-C8 -61°; S6-C7-C8-C9 99° | 1.00 |
| 4 | C2-C3-C4-S5 -64°; C3-C4-S5-S6 -59°; C4-S5-S6-C7 -90°; S5-S6-C7-C8 60°; S6-C7-C8-C9 -102° | 1.86 |
| 5 | C2-C3-C4-S5 -64°; C3-C4-S5-S6 -60°; C4-S5-S6-C7 -90°; S5-S6-C7-C8 60°; S6-C7-C8-C9 -102° | 2.21 |

### CN[C@H]1C[C@H]2O[C@H](C(F)F)N[C@@H]2[C@@H]1C(=O)Nc1ccncc1

| conformer | shape | ΔE (kJ/mol) |
| --- | --- | --- |
| 1 | C1-N2-C3-C4 -70°; O6-C7-C8-F9 177°; C12-C13-C14-O15 -167°; C13-C14-N16-C17 -180°; C14-N16-C17-C18 -5°; hydrogen bond N16-H···N11 1.95 Å | 0.00 |
| 2 | C1-N2-C3-C4 172°; O6-C7-C8-F9 62°; C12-C13-C14-O15 -165°; C13-C14-N16-C17 -179°; C14-N16-C17-C18 -3°; hydrogen bond N16-H···N11 1.97 Å | 5.87 |
| 3 | C1-N2-C3-C4 63°; O6-C7-C8-F9 -71°; C12-C13-C14-O15 -1°; C13-C14-N16-C17 176°; C14-N16-C17-C18 -173°; hydrogen bond N11-H···O15 2.23 Å | 6.46 |
| 4 | C1-N2-C3-C4 63°; O6-C7-C8-F9 66°; C12-C13-C14-O15 -2°; C13-C14-N16-C17 175°; C14-N16-C17-C18 -172°; hydrogen bond N11-H···O15 2.22 Å | 9.92 |
| 5 | C1-N2-C3-C4 162°; O6-C7-C8-F9 -73°; C12-C13-C14-O15 -115°; C13-C14-N16-C17 -178°; C14-N16-C17-C18 173° | 11.40 |

### CN[C@H]1C[C@@H]2O[C@H](C(F)F)N[C@H]2[C@@H]1C(=O)Nc1ccncc1

| conformer | shape | ΔE (kJ/mol) |
| --- | --- | --- |
| 1 | C1-N2-C3-C4 -52°; O6-C7-C8-F9 -69°; C12-C13-C14-O15 14°; C13-C14-N16-C17 -180°; C14-N16-C17-C18 -179°; hydrogen bond N16-H···N2 2.15 Å | 0.00 |
| 2 | C1-N2-C3-C4 75°; O6-C7-C8-F9 -74°; C12-C13-C14-O15 -158°; C13-C14-N16-C17 179°; C14-N16-C17-C18 0° | 0.29 |
| 3 | C1-N2-C3-C4 75°; O6-C7-C8-F9 57°; C12-C13-C14-O15 -155°; C13-C14-N16-C17 178°; C14-N16-C17-C18 0° | 4.16 |
| 4 | C1-N2-C3-C4 76°; O6-C7-C8-F9 172°; C12-C13-C14-O15 -123°; C13-C14-N16-C17 178°; C14-N16-C17-C18 5° | 7.68 |
| 5 | C1-N2-C3-C4 70°; O6-C7-C8-F9 -57°; C12-C13-C14-O15 9°; C13-C14-N16-C17 178°; C14-N16-C17-C18 2°; hydrogen bond N16-H···N2 2.15 Å | 8.43 |

### CC(=O)c1cccc(C(=O)OCN)c1

| conformer | shape | ΔE (kJ/mol) |
| --- | --- | --- |
| 1 | C1-C2-C4-C5 -179°; C7-C8-C9-O10 -178°; C8-C9-O11-C12 -179°; C9-O11-C12-N13 73°; O11-C12-N13-H23 59° | 0.00 |
| 2 | C1-C2-C4-C5 177°; C7-C8-C9-O10 178°; C8-C9-O11-C12 179°; C9-O11-C12-N13 179°; O11-C12-N13-H23 61° | 6.56 |
| 3 | C1-C2-C4-C5 -180°; C7-C8-C9-O10 0°; C8-C9-O11-C12 -180°; C9-O11-C12-N13 180°; O11-C12-N13-H23 62° | 7.46 |
| 4 | C1-C2-C4-C5 0°; C7-C8-C9-O10 -1°; C8-C9-O11-C12 180°; C9-O11-C12-N13 -180°; O11-C12-N13-H23 61° | 7.91 |
| 5 | C1-C2-C4-C5 0°; C7-C8-C9-O10 180°; C8-C9-O11-C12 -180°; C9-O11-C12-N13 179°; O11-C12-N13-H23 61° | 11.26 |

### CP(C)c1cnc(O[C@H](CO)c2ccccc2)o1

| conformer | shape | ΔE (kJ/mol) |
| --- | --- | --- |
| 1 | C1-P2-C4-C5 -130°; N6-C7-O8-C9 5°; C7-O8-C9-C10 -162°; O8-C9-C10-O11 62°; C9-C10-O11-H29 -59° | 0.00 |
| 2 | C1-P2-C4-C5 129°; N6-C7-O8-C9 9°; C7-O8-C9-C10 -70°; O8-C9-C10-O11 96°; C9-C10-O11-H29 -51°; hydrogen bond O11-H···N6 1.91 Å | 1.30 |
| 3 | C1-P2-C4-C5 -128°; N6-C7-O8-C9 7°; C7-O8-C9-C10 -164°; O8-C9-C10-O11 178°; C9-C10-O11-H29 62° | 4.31 |
| 4 | C1-P2-C4-C5 -134°; N6-C7-O8-C9 -166°; C7-O8-C9-C10 -175°; O8-C9-C10-O11 62°; C9-C10-O11-H29 -60° | 6.64 |
| 5 | C1-P2-C4-C5 -133°; N6-C7-O8-C9 -4°; C7-O8-C9-C10 -86°; O8-C9-C10-O11 -61°; C9-C10-O11-H29 59° | 9.41 |

### CC[C@H]1CCN[C@H](B(O)O)O1

| conformer | shape | ΔE (kJ/mol) |
| --- | --- | --- |
| 1 | C1-C2-C3-C4 177°; N6-C7-B8-O9 -156°; C7-B8-O9-H24 4°; C7-B8-O10-H25 -4°; C2 on C3 equatorial; B8 on C7 axial | 0.00 |
| 2 | C1-C2-C3-C4 65°; N6-C7-B8-O9 -155°; C7-B8-O9-H24 -176°; C7-B8-O10-H25 -5°; C2 on C3 equatorial; B8 on C7 axial; hydrogen bond O10-H···N6 2.26 Å | 5.35 |
| 3 | C1-C2-C3-C4 175°; N6-C7-B8-O9 22°; C7-B8-O9-H24 175°; C7-B8-O10-H25 -176°; C2 on C3 equatorial; B8 on C7 axial | 33.68 |
| 4 | C1-C2-C3-C4 177°; N6-C7-B8-O9 -68°; C7-B8-O9-H24 180°; C7-B8-O10-H25 -178°; C2 on C3 equatorial; B8 on C7 axial | 33.91 |
| 5 | C1-C2-C3-C4 62°; N6-C7-B8-O9 24°; C7-B8-O9-H24 175°; C7-B8-O10-H25 -176°; C2 on C3 equatorial; B8 on C7 axial | 36.38 |